## Bond dissociation enthalpies, computed (gas phase, 298.15 K, from a machine-learned potential, ±2 kJ/mol)

### O=CC(=S)Cc1ccccc1

bond: radicals formed | bond dissociation enthalpy (kJ/mol)
C-C: O=C[C]=S + benzyl radical ([CH2]c1ccccc1) | 294
C-H: O=[C]C(=S)Cc1ccccc1 + hydrogen atom ([H]) | 305
C-C: formyl radical ([CH]=O) + S=[C]Cc1ccccc1 | 327
C-H: O=CC(=S)[CH]c1ccccc1 + hydrogen atom ([H]) | 332
C-C: [CH2]C(=S)C=O + phenyl radical ([c]1ccccc1) | 353
C-H: O=CC(=S)Cc1c[c]ccc1 + hydrogen atom ([H]) | 472
C-H: O=CC(=S)Cc1cc[c]cc1 + hydrogen atom ([H]) | 473
C-H: O=CC(=S)Cc1[c]cccc1 + hydrogen atom ([H]) | 473

### O=[N+]([O-])CC(=S)S

C-N: O=[N+][O-] + [CH2]C(=S)S | 174
C-S: O=[N+]([O-])C[C]=S + sulfanyl radical ([SH]) | 308
C-C: [CH2][N+](=O)[O-] + S=[C]S | 316
S-H: O=[N+]([O-])CC([S])=S + hydrogen atom ([H]) | 331
C-H: O=[N+]([O-])[CH]C(=S)S + hydrogen atom ([H]) | 356

### O=[N+]([O-])c1ccc(C(=S)CCl)cc1

C-Cl: [CH2]C(=S)c1ccc([N+](=O)[O-])cc1 + chlorine atom ([Cl]) | 268
C-N: O=[N+][O-] + S=C(CCl)c1cc[c]cc1 | 303
C-C: O=[N+]([O-])c1ccc([C]=S)cc1 + [CH2]Cl | 332
C-H: O=[N+]([O-])c1ccc(C(=S)[CH]Cl)cc1 + hydrogen atom ([H]) | 334
C-C: O=[N+]([O-])c1cc[c]cc1 + S=[C]CCl | 416
C-H: O=[N+]([O-])c1c[c]c(C(=S)CCl)cc1 + hydrogen atom ([H]) | 470
C-H: O=[N+]([O-])c1[c]cc(C(=S)CCl)cc1 + hydrogen atom ([H]) | 484